Computed bond lengths and angles (gas phase, atoms numbered as in the SMILES, hydrogens last):

FC(F)(F)O[C@H]1[C@H](COc2ccccc2)C[C@@H]2CCCC[C@H]21

bond: length (Å)
F1-C2: 1.340
C2-F3: 1.345
C2-F4: 1.322
C2-O5: 1.330
O5-C6: 1.455
C6-C7: 1.547
C7-C8: 1.513
C8-O9: 1.421
O9-C10: 1.362
C10:C11: 1.396
C11:C12: 1.385
C12:C13: 1.394
C13:C14: 1.386
C14:C15: 1.395
C7-C16: 1.547
C16-C17: 1.525
C17-C18: 1.517
C18-C19: 1.530
C19-C20: 1.529
C20-C21: 1.530
C21-C22: 1.516
C22-C6: 1.517
C15:C10: 1.391
C22-C17: 1.527

angle: value (degrees)
F1-C2-F3: 106.0
F1-C2-F4: 108.0
F1-C2-O5: 112.9
F3-C2-F4: 108.1
F3-C2-O5: 112.8
F4-C2-O5: 108.9
C2-O5-C6: 115.1
O5-C6-C7: 109.9
O5-C6-C22: 107.9
C7-C6-C22: 104.7
C6-C7-C8: 112.0
C6-C7-C16: 105.8
C8-C7-C16: 113.7
C7-C8-O9: 107.4

FC(F)(F)O[C@H]1[C@H](COC2CCCCCC2)CC[C@H]1S

bond: length (Å)
F1-C2: 1.340
C2-F3: 1.341
C2-F4: 1.321
C2-O5: 1.335
O5-C6: 1.441
C6-C7: 1.524
C7-C8: 1.514
C8-O9: 1.413
O9-C10: 1.427
C10-C11: 1.522
C11-C12: 1.528
C12-C13: 1.525
C13-C14: 1.528
C14-C15: 1.531
C15-C16: 1.530
C7-C17: 1.545
C17-C18: 1.542
C18-C19: 1.530
C19-S20: 1.817
C19-C6: 1.523
C16-C10: 1.529

angle: value (degrees)
F1-C2-F3: 106.3
F1-C2-F4: 108.3
F1-C2-O5: 112.8
F3-C2-F4: 108.1
F3-C2-O5: 112.6
F4-C2-O5: 108.6
C2-O5-C6: 115.2
O5-C6-C7: 109.9
O5-C6-C19: 114.4
C7-C6-C19: 106.0
C6-C7-C8: 111.7
C6-C7-C17: 104.2
C8-C7-C17: 114.5
C7-C8-O9: 108.2

FC(F)(F)O[C@H]1[C@H](COC2CCCCCC2)CC[C@@H]1S

bond: length (Å)
F1-C2: 1.338
C2-F3: 1.322
C2-F4: 1.343
C2-O5: 1.334
O5-C6: 1.446
C6-C7: 1.544
C7-C8: 1.516
C8-O9: 1.412
O9-C10: 1.423
C10-C11: 1.525
C11-C12: 1.532
C12-C13: 1.532
C13-C14: 1.528
C14-C15: 1.528
C15-C16: 1.523
C7-C17: 1.546
C17-C18: 1.531
C18-C19: 1.523
C19-S20: 1.807
C19-C6: 1.520
C16-C10: 1.528

angle: value (degrees)
F1-C2-F3: 108.2
F1-C2-F4: 106.2
F1-C2-O5: 112.9
F3-C2-F4: 108.1
F3-C2-O5: 108.4
F4-C2-O5: 112.8
C2-O5-C6: 116.4
O5-C6-C7: 112.9
O5-C6-C19: 107.9
C7-C6-C19: 106.0
C6-C7-C8: 111.5
C6-C7-C17: 104.9
C8-C7-C17: 112.2
C7-C8-O9: 107.5

FC(F)(F)O[C@H]1[C@@H](COC2CCCCCC2)CC[C@H]1S

bond: length (Å)
F1-C2: 1.343
C2-F3: 1.337
C2-F4: 1.322
C2-O5: 1.335
O5-C6: 1.433
C6-C7: 1.553
C7-C8: 1.517
C8-O9: 1.410
O9-C10: 1.430
C10-C11: 1.523
C11-C12: 1.530
C12-C13: 1.531
C13-C14: 1.530
C14-C15: 1.528
C15-C16: 1.525
C7-C17: 1.540
C17-C18: 1.527
C18-C19: 1.529
C19-S20: 1.814
C19-C6: 1.538
C16-C10: 1.525

angle: value (degrees)
F1-C2-F3: 106.2
F1-C2-F4: 107.9
F1-C2-O5: 112.4
F3-C2-F4: 108.6
F3-C2-O5: 113.2
F4-C2-O5: 108.4
C2-O5-C6: 115.8
O5-C6-C7: 110.4
O5-C6-C19: 115.3
C7-C6-C19: 106.7
C6-C7-C8: 115.0
C6-C7-C17: 104.9
C8-C7-C17: 114.0
C7-C8-O9: 109.9